Conformers, calculated (isolated molecules, atoms numbered as in the SMILES, hydrogens last, from a machine-learned potential, ±0.1 kcal/mol):

CC(C)[C@H]1CCCCCNC1:

conformer,shape,ΔE (kcal/mol)
1,C1-C2-C4-C5 -69°,0.00
2,C1-C2-C4-C5 -76°,0.62
3,C1-C2-C4-C5 178°,0.76
4,C1-C2-C4-C5 60°,1.22
5,C1-C2-C4-C5 -168°,1.48

O=[N+]([O-])[C@H]1CCO[C@H]2O[C@@H](Cl)S[C@@]2(C(F)F)C1:

conformer,shape,ΔE (kcal/mol)
1,O1-N2-C4-C5 -89°; S12-C13-C14-F15 66°,0.00
2,O1-N2-C4-C5 85°; S12-C13-C14-F15 -63°,0.95
3,O1-N2-C4-C5 -21°; S12-C13-C14-F15 -176°,2.01
4,O1-N2-C4-C5 -68°; S12-C13-C14-F15 -61°,2.58
5,O1-N2-C4-C5 -46°; S12-C13-C14-F15 -176°,2.97

O=[N+]([O-])[C@H]1CCO[C@@H]2O[C@H](Cl)S[C@@]2(C(F)F)C1:

conformer,shape,ΔE (kcal/mol)
1,O1-N2-C4-C5 56°; S12-C13-C14-F15 172°,0.00
2,O1-N2-C4-C5 128°; S12-C13-C14-F15 67°,0.95
3,O1-N2-C4-C5 -61°; S12-C13-C14-F15 -49°,2.00
4,O1-N2-C4-C5 -120°; S12-C13-C14-F15 64°,3.10
5,O1-N2-C4-C5 125°; S12-C13-C14-F15 171°,3.77

CN(/C=C/C1CCC1)Cc1ccc(N)cc1:

conformer,shape,ΔE (kcal/mol)
1,C1-N2-C3-C4 8°; C3-C4-C5-C6 130°; C1-N2-C9-C10 -66°; N2-C9-C10-C11 -47°; C12-C13-N14-H33 28°,0.00
2,C1-N2-C3-C4 -6°; C3-C4-C5-C6 -129°; C1-N2-C9-C10 -59°; N2-C9-C10-C11 -69°; C12-C13-N14-H33 156°,0.08
3,C1-N2-C3-C4 -8°; C3-C4-C5-C6 124°; C1-N2-C9-C10 -58°; N2-C9-C10-C11 -48°; C12-C13-N14-H33 -27°,0.27
4,C1-N2-C3-C4 9°; C3-C4-C5-C6 129°; C1-N2-C9-C10 -168°; N2-C9-C10-C11 -125°; C12-C13-N14-H33 155°,0.52

C=Cc1ccc(CO)c2c1ccc1ncncc12:

conformer,shape,ΔE (kcal/mol)
1,C1-C2-C3-C4 -39°; C5-C6-C7-O8 -99°; C6-C7-O8-H26 48°,0.00
2,C1-C2-C3-C4 -42°; C5-C6-C7-O8 100°; C6-C7-O8-H26 -48°,0.29
3,C1-C2-C3-C4 -38°; C5-C6-C7-O8 -94°; C6-C7-O8-H26 174°,0.90
4,C1-C2-C3-C4 -43°; C5-C6-C7-O8 95°; C6-C7-O8-H26 -173°,1.20
5,C1-C2-C3-C4 137°; C5-C6-C7-O8 -99°; C6-C7-O8-H26 49°,1.24

CS(=O)(=O)[C@H]1CSC[C@@H](F)C1:

conformer,shape,ΔE (kcal/mol)
1,C1-S2-C5-C6 174°; S2 on C5 equatorial; F10 on C9 equatorial,0.00
2,C1-S2-C5-C6 66°; S2 on C5 equatorial; F10 on C9 equatorial,0.17
3,C1-S2-C5-C6 -66°,4.53
4,C1-S2-C5-C6 -73°,6.05
5,C1-S2-C5-C6 -63°,6.06